# Bond strengths (computed, isolated molecules, 298.15 K, ±0.5 kcal/mol)

## NC(=O)CC(=O)OCC=O

bond	radicals formed	bond dissociation enthalpy (kcal/mol)
C-N	[NH2] (amino radical) + O=[C]CC(=O)OCC=O	102.4
C-C	N[C]=O + [CH2]C(=O)OCC=O	84.7
C-C	[CH2]C(N)=O + O=[C]OCC=O	93.1
C-O	NC(=O)C[C]=O + [O]CC=O	101.7
C-O	NC(=O)CC([O])=O + [CH2]C=O	82.8
C-C	[CH2]OC(=O)CC(N)=O + [CH]=O (formyl radical)	81.9
N-H	[NH]C(=O)CC(=O)OCC=O + [H] (hydrogen atom)	115.4
C-H	NC(=O)[CH]C(=O)OCC=O + [H] (hydrogen atom)	93.9
C-H	NC(=O)CC(=O)O[CH]C=O + [H] (hydrogen atom)	92.1
C-H	NC(=O)CC(=O)OC[C]=O + [H] (hydrogen atom)	90.4

## NC(=O)CC(=O)OCCCl

bond	radicals formed	bond dissociation enthalpy (kcal/mol)
C-N	[NH2] (amino radical) + O=[C]CC(=O)OCCCl	101.3
C-C	N[C]=O + [CH2]C(=O)OCCCl	83.8
C-C	[CH2]C(N)=O + O=[C]OCCCl	91.0
C-O	NC(=O)C[C]=O + [O]CCCl	100.5
C-O	NC(=O)CC([O])=O + [CH2]CCl	90.0
C-C	[CH2]OC(=O)CC(N)=O + [CH2]Cl	87.6
C-Cl	[CH2]COC(=O)CC(N)=O + [Cl] (chlorine atom)	84.1
N-H	[NH]C(=O)CC(=O)OCCCl + [H] (hydrogen atom)	114.4
C-H	NC(=O)[CH]C(=O)OCCCl + [H] (hydrogen atom)	93.0
C-H	NC(=O)CC(=O)O[CH]CCl + [H] (hydrogen atom)	97.0
C-H	NC(=O)CC(=O)OC[CH]Cl + [H] (hydrogen atom)	97.3